Isomers of C10H10F4N2O2 (calculated, gas phase, 298.15 K, ±0.03 eV)

{"isomer": "N[C@@H](C(=O)NCOC(F)(F)F)c1ccc(F)cc1", "enthalpy_above_the_lowest_of_these_ev": 0.000}
{"isomer": "N[C@@H](OC(F)(F)F)C(=O)NCc1ccc(F)cc1", "enthalpy_above_the_lowest_of_these_ev": 0.015}